## Bonds broken and formed, calculated (gas phase, 298.15 K, bond dissociation enthalpies in kJ/mol, ±2 kJ/mol)

CC(C)(C)CN(C=O)C[N+](=O)[O-] + C → CCN(C=O)CC(C)(C)C + O=[NH+][O-]: ΔH 24.3 kJ/mol
  broken: C-N in CC(C)(C)CN(C=O)C[N+](=O)[O-] 225.8, C-H in C 438.0
  formed: C-C in CCN(C=O)CC(C)(C)C 345.0, N-H in O=[NH+][O-] 294.5